Distorted molecules: calculated positions (bohr) and forces (hartree/bohr, ±0.00018); atoms in the order of the SMILES, hydrogens last

NC(=O)/C=C\C(=O)CC(=O)O

Energy above the relaxed shape: 0.0125 hartree

| atom | x (bohr) | y (bohr) | z (bohr) | Fx (hartree/bohr) | Fy (hartree/bohr) | Fz (hartree/bohr) |
| --- | --- | --- | --- | --- | --- | --- |
| N1 | -1.860 | -0.553 | 6.067 | -0.0139 | -0.0224 | -0.0031 |
| C2 | -0.832 | -0.913 | 3.772 | -0.0117 | -0.0293 | -0.0304 |
| O3 | -1.380 | -2.705 | 2.347 | 0.0024 | 0.0179 | 0.0229 |
| C4 | 0.918 | 1.021 | 2.943 | 0.0413 | 0.0293 | -0.0151 |
| C5 | 2.249 | 0.941 | 0.727 | -0.0259 | -0.0017 | 0.0227 |
| C6 | 1.951 | -1.160 | -1.144 | 0.0450 | -0.0342 | -0.0048 |
| O7 | 3.633 | -2.795 | -1.332 | -0.0329 | 0.0333 | 0.0061 |
| C8 | -0.219 | -1.141 | -2.954 | -0.0243 | -0.0427 | 0.0142 |
| C9 | -0.192 | 1.021 | -4.604 | 0.0010 | 0.0633 | -0.0331 |
| O10 | 1.137 | 2.900 | -4.485 | 0.0019 | -0.0180 | 0.0110 |
| O11 | -1.946 | 0.925 | -6.443 | -0.0096 | -0.0228 | 0.0025 |
| H12 | -1.301 | 0.793 | 7.204 | 0.0085 | 0.0173 | 0.0117 |
| H13 | -3.002 | -1.897 | 6.781 | 0.0015 | 0.0011 | -0.0031 |
| H14 | 1.352 | 2.581 | 4.260 | -0.0046 | -0.0083 | -0.0087 |
| H15 | 3.519 | 2.468 | 0.190 | -0.0021 | -0.0055 | 0.0030 |
| H16 | -2.044 | -1.178 | -1.851 | 0.0177 | 0.0012 | -0.0119 |
| H17 | -0.198 | -2.894 | -4.156 | 0.0014 | 0.0153 | 0.0148 |
| H18 | -1.795 | 2.404 | -7.476 | 0.0045 | 0.0063 | 0.0011 |

C=CO[C@@H](Cl)/C=C\Oc1ccccc1

Energy above the relaxed shape: 0.0143 hartree

| atom | x (bohr) | y (bohr) | z (bohr) | Fx (hartree/bohr) | Fy (hartree/bohr) | Fz (hartree/bohr) |
| --- | --- | --- | --- | --- | --- | --- |
| C1 | -6.924 | -3.589 | -3.198 | -0.0002 | -0.0006 | -0.0001 |
| C2 | -7.609 | -2.188 | -1.227 | -0.0005 | 0.0004 | 0.0006 |
| O3 | -6.563 | 0.031 | -0.421 | 0.0000 | -0.0011 | -0.0006 |
| C4 | -4.386 | 0.857 | -1.634 | -0.0078 | 0.0003 | -0.0010 |
| Cl5 | -5.165 | 2.232 | -4.684 | -0.0004 | -0.0002 | -0.0008 |
| C6 | -3.172 | 2.804 | -0.032 | -0.0670 | -0.0158 | -0.0224 |
| C7 | -0.785 | 2.726 | 0.277 | 0.0906 | 0.0743 | 0.0736 |
| O8 | 0.906 | 1.214 | -0.761 | 0.0080 | -0.0278 | -0.0247 |
| C9 | 3.134 | 0.664 | 0.467 | -0.0019 | 0.0019 | 0.0042 |
| C10 | 5.176 | 0.018 | -1.052 | -0.0008 | 0.0005 | -0.0008 |
| C11 | 7.457 | -0.623 | 0.071 | -0.0007 | 0.0002 | 0.0006 |
| C12 | 7.702 | -0.613 | 2.692 | 0.0007 | -0.0001 | -0.0003 |
| C13 | 5.642 | 0.026 | 4.184 | -0.0003 | 0.0001 | -0.0001 |
| C14 | 3.336 | 0.658 | 3.085 | -0.0017 | 0.0007 | -0.0003 |
| H15 | -7.942 | -5.321 | -3.535 | 0.0001 | 0.0002 | 0.0000 |
| H16 | -5.444 | -3.072 | -4.497 | 0.0001 | 0.0001 | -0.0001 |
| H17 | -9.151 | -2.701 | 0.006 | 0.0001 | -0.0001 | -0.0003 |
| H18 | -3.120 | -0.705 | -2.059 | -0.0002 | 0.0000 | 0.0000 |
| H19 | -4.372 | 4.240 | 0.778 | 0.0041 | -0.0002 | 0.0007 |
| H20 | 0.189 | 4.282 | 1.577 | -0.0227 | -0.0325 | -0.0270 |
| H21 | 4.945 | 0.034 | -3.079 | 0.0001 | -0.0001 | -0.0002 |
| H22 | 9.049 | -1.122 | -1.104 | 0.0002 | -0.0001 | -0.0003 |
| H23 | 9.483 | -1.110 | 3.558 | -0.0002 | 0.0001 | -0.0001 |
| H24 | 5.809 | 0.019 | 6.219 | 0.0000 | -0.0001 | 0.0001 |
| H25 | 1.716 | 1.099 | 4.249 | 0.0004 | -0.0001 | -0.0005 |

O=NOc1ccc(CO)cc1

Energy above the relaxed shape: 0.0190 hartree

| atom | x (bohr) | y (bohr) | z (bohr) | Fx (hartree/bohr) | Fy (hartree/bohr) | Fz (hartree/bohr) |
| --- | --- | --- | --- | --- | --- | --- |
| O1 | 9.118 | 0.165 | 1.465 | 0.1081 | 0.0335 | 0.0286 |
| N2 | 7.198 | -0.440 | 0.973 | -0.1052 | -0.0401 | -0.0314 |
| O3 | 5.314 | 1.646 | 1.608 | 0.0129 | 0.0180 | 0.0037 |
| C4 | 2.922 | 1.043 | 0.990 | -0.0025 | -0.0688 | 0.0345 |
| C5 | 1.462 | 2.588 | -0.337 | -0.0389 | 0.0640 | -0.0433 |
| C6 | -1.111 | 2.094 | -0.877 | 0.0349 | -0.0253 | 0.0125 |
| C7 | -2.119 | -0.236 | -0.173 | -0.0002 | 0.0115 | 0.0087 |
| C8 | -4.778 | -0.860 | -0.663 | -0.0244 | 0.0143 | -0.0322 |
| O9 | -5.452 | -0.448 | -3.296 | -0.0166 | 0.0150 | 0.0241 |
| C10 | -0.675 | -1.902 | 1.218 | 0.0489 | 0.0110 | 0.0082 |
| C11 | 1.857 | -1.270 | 1.841 | -0.0122 | 0.0036 | -0.0095 |
| H12 | 2.260 | 4.388 | -1.026 | -0.0040 | -0.0111 | 0.0053 |
| H13 | -2.162 | 3.381 | -1.965 | -0.0123 | 0.0142 | -0.0099 |
| H14 | -5.222 | -2.785 | -0.227 | -0.0006 | -0.0116 | 0.0095 |
| H15 | -6.075 | 0.405 | 0.336 | 0.0034 | -0.0045 | 0.0016 |
| H16 | -4.304 | -1.331 | -4.307 | 0.0183 | -0.0141 | -0.0138 |
| H17 | -1.361 | -3.688 | 1.847 | -0.0079 | -0.0085 | 0.0017 |
| H18 | 3.033 | -2.552 | 2.908 | -0.0017 | -0.0010 | 0.0017 |

C=CC[C@@H]1N[C@H]1[S@@](C)=O

Energy above the relaxed shape: 0.1277 hartree

| atom | x (bohr) | y (bohr) | z (bohr) | Fx (hartree/bohr) | Fy (hartree/bohr) | Fz (hartree/bohr) |
| --- | --- | --- | --- | --- | --- | --- |
| C1 | -4.070 | -2.754 | -3.640 | 0.0286 | -0.0704 | -0.1879 |
| C2 | -3.813 | -1.793 | -1.517 | -0.0674 | 0.1417 | 0.0776 |
| C3 | -2.663 | -2.708 | 0.728 | 0.0891 | -0.0219 | -0.0111 |
| C4 | -0.320 | -1.253 | 1.660 | -0.0649 | -0.0297 | 0.1037 |
| N5 | -0.746 | 1.748 | 1.720 | -0.0250 | -0.0026 | 0.0456 |
| C6 | 0.943 | 0.430 | 0.219 | 0.0965 | 0.0483 | -0.0238 |
| S7 | 4.225 | 0.872 | 1.300 | 0.0012 | -0.0686 | -0.0603 |
| C8 | 4.623 | 3.692 | 0.037 | 0.0432 | 0.0892 | -0.0732 |
| O9 | 3.936 | 1.357 | 3.908 | -0.0043 | 0.0101 | 0.0972 |
| H10 | -4.773 | -1.784 | -5.589 | 0.0062 | -0.0204 | 0.0594 |
| H11 | -2.857 | -4.514 | -4.221 | -0.0273 | 0.0261 | 0.0160 |
| H12 | -5.045 | 0.180 | -1.303 | 0.0371 | -0.0475 | 0.0009 |
| H13 | -3.943 | -3.101 | 2.086 | -0.0402 | -0.0035 | 0.0511 |
| H14 | -1.838 | -4.517 | 0.240 | 0.0003 | -0.0140 | -0.0018 |
| H15 | 0.641 | -1.683 | 3.720 | -0.0260 | -0.0015 | -0.0594 |
| H16 | -0.021 | 2.221 | 3.569 | -0.0012 | -0.0055 | -0.0429 |
| H17 | 1.016 | 0.628 | -1.736 | -0.0134 | 0.0007 | -0.0343 |
| H18 | 6.389 | 4.647 | 0.576 | 0.0011 | -0.0155 | 0.0069 |
| H19 | 4.645 | 4.068 | -2.049 | 0.0051 | -0.0301 | 0.0067 |
| H20 | 3.327 | 5.142 | 0.342 | -0.0387 | 0.0150 | 0.0295 |

CC(C)[C@@H]1C[C@@H]1/C=C\Br

Energy above the relaxed shape: 0.2066 hartree

| atom | x (bohr) | y (bohr) | z (bohr) | Fx (hartree/bohr) | Fy (hartree/bohr) | Fz (hartree/bohr) |
| --- | --- | --- | --- | --- | --- | --- |
| C1 | 2.473 | 3.194 | -2.615 | -0.3260 | 0.2763 | 0.0187 |
| C2 | 0.513 | 1.583 | -1.708 | -0.0392 | -0.0581 | 0.0780 |
| C3 | -2.157 | 2.614 | -1.546 | -0.0393 | -0.0003 | 0.0209 |
| C4 | 1.245 | 0.554 | 1.078 | -0.0595 | 0.1294 | 0.0066 |
| C5 | 2.993 | -1.274 | 1.252 | 0.0569 | -0.1027 | 0.0370 |
| C6 | 0.226 | -2.055 | 2.314 | 0.1278 | 0.1298 | 0.0651 |
| C7 | -1.337 | -3.327 | 0.946 | -0.1136 | -0.1594 | -0.1328 |
| C8 | -3.342 | -4.841 | 1.754 | 0.0309 | 0.0387 | -0.0120 |
| Br9 | -4.651 | -4.481 | 4.986 | -0.0032 | 0.0015 | 0.0204 |
| H10 | 2.369 | 5.287 | -1.425 | 0.0154 | -0.0614 | -0.0206 |
| H11 | 3.858 | 2.459 | -2.657 | 0.3375 | -0.1597 | -0.0125 |
| H12 | 1.809 | 4.073 | -4.378 | 0.0117 | -0.0133 | -0.0064 |
| H13 | 0.688 | -0.208 | -2.670 | -0.0126 | -0.0046 | -0.0172 |
| H14 | -2.240 | 4.283 | -0.089 | 0.0028 | -0.0320 | -0.0256 |
| H15 | -3.672 | 1.000 | -0.798 | 0.0415 | 0.0440 | -0.0226 |
| H16 | -2.790 | 3.428 | -3.395 | 0.0015 | -0.0100 | 0.0152 |
| H17 | 1.471 | 2.351 | 2.588 | -0.0098 | -0.0505 | -0.0410 |
| H18 | 4.285 | -1.269 | 2.820 | 0.0055 | 0.0034 | 0.0043 |
| H19 | 3.756 | -2.545 | -0.170 | -0.0086 | 0.0098 | -0.0107 |
| H20 | 0.214 | -1.930 | 4.382 | -0.0091 | -0.0039 | -0.0127 |
| H21 | -0.790 | -3.951 | -1.303 | -0.0149 | 0.0257 | 0.0638 |
| H22 | -4.608 | -6.016 | 0.719 | 0.0043 | -0.0027 | -0.0159 |

Cc1ccc(CC(=O)OC(=O)CN(C)C)cc1

Energy above the relaxed shape: 0.0212 hartree

| atom | x (bohr) | y (bohr) | z (bohr) | Fx (hartree/bohr) | Fy (hartree/bohr) | Fz (hartree/bohr) |
| --- | --- | --- | --- | --- | --- | --- |
| C1 | -7.243 | 0.418 | -6.207 | 0.0068 | -0.1126 | 0.1516 |
| C2 | -4.565 | 0.236 | -5.008 | -0.0120 | 0.0145 | -0.0218 |
| C3 | -3.815 | -1.577 | -3.249 | -0.0076 | -0.0009 | -0.0020 |
| C4 | -1.370 | -1.595 | -2.293 | 0.0002 | 0.0018 | -0.0008 |
| C5 | 0.394 | 0.198 | -3.072 | 0.0001 | -0.0004 | 0.0001 |
| C6 | 3.010 | 0.187 | -1.985 | 0.0003 | -0.0001 | -0.0003 |
| C7 | 3.294 | 1.964 | 0.217 | 0.0000 | 0.0003 | 0.0005 |
| O8 | 1.962 | 3.707 | 0.748 | 0.0002 | -0.0002 | -0.0002 |
| O9 | 5.539 | 1.492 | 1.479 | -0.0001 | 0.0000 | 0.0000 |
| C10 | 5.582 | 1.790 | 4.063 | 0.0004 | 0.0000 | -0.0001 |
| O11 | 7.505 | 2.335 | 5.101 | -0.0005 | -0.0001 | -0.0002 |
| C12 | 3.112 | 1.191 | 5.389 | 0.0001 | 0.0004 | 0.0001 |
| N13 | 1.729 | -0.784 | 4.094 | -0.0005 | 0.0003 | -0.0002 |
| C14 | -0.933 | -0.740 | 4.765 | 0.0003 | 0.0001 | 0.0000 |
| C15 | 2.857 | -3.241 | 4.561 | 0.0003 | -0.0003 | 0.0001 |
| C16 | -0.344 | 2.007 | -4.830 | -0.0004 | 0.0005 | -0.0002 |
| C17 | -2.792 | 2.020 | -5.786 | 0.0042 | -0.0004 | 0.0023 |
| H18 | -7.372 | 1.471 | -7.673 | -0.0072 | 0.0703 | -0.0975 |
| H19 | -8.528 | 1.005 | -4.587 | 0.0110 | 0.0014 | -0.0250 |
| H20 | -7.855 | -1.618 | -6.514 | 0.0043 | 0.0264 | -0.0071 |
| H21 | -5.154 | -2.995 | -2.630 | 0.0000 | -0.0005 | 0.0001 |
| H22 | -0.817 | -3.018 | -0.929 | -0.0004 | -0.0001 | -0.0002 |
| H23 | 3.550 | -1.691 | -1.342 | 0.0001 | 0.0000 | 0.0000 |
| H24 | 4.410 | 0.762 | -3.392 | -0.0002 | -0.0001 | 0.0002 |
| H25 | 1.988 | 2.916 | 5.391 | 0.0001 | -0.0001 | 0.0000 |
| H26 | 3.591 | 0.719 | 7.348 | -0.0001 | 0.0000 | 0.0001 |
| H27 | -1.244 | -1.033 | 6.797 | 0.0000 | 0.0000 | 0.0000 |
| H28 | -1.916 | -2.228 | 3.740 | -0.0001 | -0.0001 | -0.0001 |
| H29 | -1.741 | 1.070 | 4.214 | 0.0001 | -0.0001 | 0.0000 |
| H30 | 1.875 | -4.669 | 3.451 | 0.0000 | 0.0000 | 0.0001 |
| H31 | 4.835 | -3.222 | 3.986 | -0.0001 | -0.0001 | 0.0001 |
| H32 | 2.765 | -3.784 | 6.565 | 0.0000 | 0.0000 | -0.0002 |
| H33 | 0.996 | 3.419 | -5.454 | 0.0004 | 0.0001 | 0.0000 |
| H34 | -3.330 | 3.438 | -7.159 | 0.0004 | -0.0001 | 0.0002 |

CP(C)CO/C=C\Oc1ccccc1

Energy above the relaxed shape: 0.0592 hartree

| atom | x (bohr) | y (bohr) | z (bohr) | Fx (hartree/bohr) | Fy (hartree/bohr) | Fz (hartree/bohr) |
| --- | --- | --- | --- | --- | --- | --- |
| C1 | -4.214 | -4.295 | -0.227 | 0.0607 | 0.0479 | 0.0616 |
| P2 | -5.408 | -1.176 | 0.711 | -0.0100 | 0.0192 | 0.0034 |
| C3 | -3.967 | 0.961 | -1.728 | 0.0329 | -0.0846 | -0.0012 |
| C4 | -3.340 | -0.366 | 3.484 | -0.0445 | 0.0165 | -0.0287 |
| O5 | -0.882 | -0.774 | 2.906 | 0.0395 | 0.0032 | -0.0192 |
| C6 | 0.830 | -0.254 | 4.715 | 0.0168 | -0.0134 | -0.0431 |
| C7 | 3.304 | -0.384 | 4.265 | 0.0180 | -0.0017 | 0.0045 |
| O8 | 4.499 | -1.120 | 2.023 | -0.0156 | 0.0061 | 0.0019 |
| C9 | 3.856 | 0.197 | -0.214 | 0.0020 | -0.0263 | 0.0580 |
| C10 | 4.005 | -1.157 | -2.450 | 0.0163 | -0.0093 | 0.0448 |
| C11 | 3.616 | 0.044 | -4.564 | -0.0365 | 0.0556 | -0.1145 |
| C12 | 2.708 | 2.709 | -4.598 | 0.0378 | -0.0910 | -0.0384 |
| C13 | 2.577 | 3.762 | -2.360 | -0.0208 | 0.0609 | 0.0329 |
| C14 | 3.073 | 2.609 | -0.069 | -0.0080 | 0.0177 | 0.0093 |
| H15 | -2.104 | -4.022 | -0.474 | -0.0231 | -0.0160 | 0.0042 |
| H16 | -5.066 | -4.722 | -1.843 | -0.0339 | -0.0220 | -0.0709 |
| H17 | -4.797 | -5.564 | 1.247 | 0.0061 | -0.0100 | 0.0048 |
| H18 | -4.300 | 2.773 | -1.227 | -0.0091 | 0.0602 | 0.0151 |
| H19 | -1.849 | 0.506 | -1.725 | -0.0292 | 0.0109 | -0.0078 |
| H20 | -4.891 | 0.522 | -3.526 | 0.0067 | 0.0017 | 0.0017 |
| H21 | -3.903 | 1.555 | 4.099 | 0.0112 | -0.0013 | -0.0063 |
| H22 | -3.881 | -1.560 | 4.940 | -0.0150 | -0.0271 | 0.0333 |
| H23 | 0.114 | 0.249 | 6.448 | -0.0118 | 0.0115 | 0.0411 |
| H24 | 4.545 | -0.051 | 5.890 | -0.0006 | -0.0017 | -0.0128 |
| H25 | 4.552 | -3.049 | -2.434 | 0.0084 | -0.0281 | 0.0041 |
| H26 | 3.750 | -0.966 | -6.495 | -0.0009 | 0.0164 | 0.0362 |
| H27 | 2.379 | 3.602 | -6.375 | -0.0035 | 0.0064 | -0.0042 |
| H28 | 1.959 | 5.692 | -2.292 | -0.0032 | 0.0096 | 0.0025 |
| H29 | 2.664 | 3.629 | 1.705 | 0.0094 | -0.0111 | -0.0124 |

C=C[C@@H](S)OC/C=C/C(=O)O

Energy above the relaxed shape: 0.2543 hartree

| atom | x (bohr) | y (bohr) | z (bohr) | Fx (hartree/bohr) | Fy (hartree/bohr) | Fz (hartree/bohr) |
| --- | --- | --- | --- | --- | --- | --- |
| C1 | 5.668 | -1.855 | 0.734 | -0.0024 | -0.0085 | 0.0133 |
| C2 | 5.320 | 0.523 | 1.035 | 0.0894 | 0.1890 | -0.0062 |
| C3 | 3.093 | 2.722 | 0.621 | 0.0433 | -0.1283 | 0.0001 |
| S4 | 3.551 | 4.808 | -1.999 | -0.0035 | 0.0228 | 0.0312 |
| O5 | 1.179 | 0.837 | 0.383 | -0.0652 | 0.0840 | -0.0178 |
| C6 | -1.233 | 2.452 | 0.397 | -0.0225 | -0.2368 | 0.1556 |
| C7 | -3.459 | 0.638 | -0.117 | 0.1665 | -0.1183 | -0.0297 |
| C8 | -2.928 | -2.067 | -0.425 | -0.0846 | 0.0604 | -0.0200 |
| C9 | -5.589 | -3.960 | -1.176 | 0.1714 | 0.0981 | 0.0468 |
| O10 | -5.074 | -6.054 | -1.774 | -0.0454 | -0.0220 | -0.0108 |
| O11 | -7.489 | -2.386 | -1.016 | -0.0744 | -0.1168 | -0.0421 |
| H12 | 3.927 | -2.598 | 0.842 | -0.0610 | -0.0523 | -0.0140 |
| H13 | 7.199 | -2.982 | 1.280 | 0.0254 | -0.0051 | -0.0005 |
| H14 | 7.140 | 2.087 | 1.346 | -0.0367 | -0.0534 | -0.0050 |
| H15 | 3.178 | 3.484 | 2.467 | -0.0107 | 0.0266 | 0.0138 |
| H16 | 3.961 | 2.926 | -3.447 | 0.0071 | -0.0268 | -0.0271 |
| H17 | -1.474 | 2.874 | 2.502 | 0.0040 | 0.0027 | -0.0246 |
| H18 | -1.203 | 3.923 | -0.471 | 0.0138 | 0.1722 | -0.1168 |
| H19 | -5.141 | 1.084 | 0.365 | -0.1167 | 0.0371 | 0.0260 |
| H20 | -1.173 | -2.896 | -1.028 | 0.0054 | 0.0019 | 0.0063 |
| H21 | -8.586 | -4.091 | -1.691 | -0.0032 | 0.0734 | 0.0216 |